Computed positions (bohr) and forces (hartree/bohr, ±0.00018), distorted molecules. Atoms in the order of the SMILES, hydrogens last

NC(=O)/C=C/C=C/C=C/c1ccc(F)cc1:

Energy above the relaxed shape: 0.0962 hartree

| atom | x (bohr) | y (bohr) | z (bohr) | Fx (hartree/bohr) | Fy (hartree/bohr) | Fz (hartree/bohr) |
| --- | --- | --- | --- | --- | --- | --- |
| N1 | -8.956 | 4.056 | 8.387 | -0.0972 | 0.0191 | -0.0295 |
| C2 | -8.602 | 3.287 | 6.032 | 0.1178 | -0.0209 | 0.0541 |
| O3 | -10.149 | 3.097 | 4.511 | -0.0817 | -0.0048 | -0.0759 |
| C4 | -5.836 | 2.521 | 5.591 | -0.0230 | 0.0295 | 0.0171 |
| C5 | -5.313 | 1.856 | 3.266 | 0.1410 | -0.0223 | 0.0136 |
| C6 | -2.457 | 1.195 | 2.475 | -0.0785 | 0.0262 | 0.0610 |
| C7 | -1.842 | 0.294 | 0.284 | -0.0075 | 0.0027 | -0.0248 |
| C8 | 0.644 | -0.222 | -0.480 | -0.0017 | 0.0161 | 0.0732 |
| C9 | 1.131 | -0.993 | -2.691 | 0.0743 | -0.0515 | -0.1213 |
| C10 | 3.903 | -1.716 | -3.650 | -0.0766 | -0.0079 | -0.0483 |
| C11 | 6.090 | -1.615 | -2.229 | -0.0980 | 0.0554 | 0.0827 |
| C12 | 8.237 | -2.136 | -3.251 | 0.1384 | -0.0288 | 0.0096 |
| C13 | 8.531 | -3.117 | -5.635 | 0.0175 | -0.0033 | -0.0193 |
| F14 | 10.839 | -3.832 | -6.551 | -0.0117 | 0.0077 | 0.0147 |
| C15 | 6.537 | -3.337 | -7.190 | -0.0774 | 0.0141 | 0.0105 |
| C16 | 4.030 | -2.607 | -6.247 | 0.0591 | 0.0022 | 0.0451 |
| H17 | -7.797 | 4.035 | 9.705 | 0.0577 | -0.0030 | 0.0579 |
| H18 | -10.827 | 4.322 | 8.747 | 0.0116 | 0.0031 | 0.0081 |
| H19 | -4.388 | 2.949 | 7.047 | -0.0110 | -0.0074 | -0.0127 |
| H20 | -6.493 | 1.459 | 1.860 | -0.0593 | -0.0075 | -0.0505 |
| H21 | -1.071 | 1.393 | 3.919 | 0.0092 | 0.0044 | 0.0110 |
| H22 | -3.212 | 0.121 | -1.148 | -0.0198 | -0.0043 | -0.0151 |
| H23 | 2.070 | -0.020 | 0.958 | 0.0073 | 0.0012 | 0.0009 |
| H24 | -0.307 | -1.323 | -4.225 | 0.0131 | 0.0069 | 0.0223 |
| H25 | 5.825 | -0.767 | -0.169 | 0.0149 | -0.0232 | -0.0459 |
| H26 | 10.024 | -2.088 | -2.089 | -0.0211 | 0.0032 | -0.0135 |
| H27 | 6.604 | -4.040 | -9.041 | 0.0087 | -0.0091 | -0.0211 |
| H28 | 2.389 | -2.869 | -7.396 | -0.0060 | 0.0022 | -0.0038 |

O=[N+]([O-])c1ccc(C2=C[C@H](C(F)F)C2)cc1:

Energy above the relaxed shape: 0.2489 hartree

| atom | x (bohr) | y (bohr) | z (bohr) | Fx (hartree/bohr) | Fy (hartree/bohr) | Fz (hartree/bohr) |
| --- | --- | --- | --- | --- | --- | --- |
| O1 | -3.293 | -7.099 | 6.635 | -0.0938 | 0.0239 | 0.0676 |
| N2 | -1.454 | -6.823 | 5.442 | 0.0164 | -0.1478 | 0.0326 |
| O3 | -0.010 | -8.632 | 5.285 | 0.0511 | -0.0151 | -0.0034 |
| C4 | -1.173 | -5.053 | 3.866 | 0.0503 | 0.2360 | -0.1706 |
| C5 | 1.199 | -4.718 | 2.172 | -0.0868 | 0.0476 | 0.0583 |
| C6 | 1.560 | -2.304 | 0.934 | 0.0633 | -0.0663 | -0.0320 |
| C7 | -0.104 | -0.302 | 0.653 | -0.0456 | -0.0722 | 0.0677 |
| C8 | 0.532 | 1.842 | -0.676 | -0.0050 | -0.0503 | -0.0260 |
| C9 | -0.894 | 3.787 | -1.037 | 0.1496 | 0.0270 | -0.0848 |
| C10 | 1.299 | 4.848 | -2.982 | -0.0046 | 0.0076 | 0.1668 |
| C11 | 0.519 | 5.090 | -5.294 | -0.0836 | 0.0767 | -0.1721 |
| F12 | -1.338 | 7.180 | -5.689 | 0.0356 | -0.0285 | 0.0119 |
| F13 | 2.396 | 5.473 | -6.951 | 0.0293 | 0.0235 | -0.0116 |
| C14 | 2.400 | 2.215 | -2.696 | 0.1064 | 0.0620 | 0.1024 |
| C15 | -2.485 | -0.599 | 2.014 | 0.0451 | -0.0634 | 0.0356 |
| C16 | -2.907 | -2.762 | 3.692 | 0.0120 | -0.0241 | -0.0096 |
| H17 | 2.536 | -6.064 | 2.746 | 0.0267 | -0.0150 | -0.0138 |
| H18 | 3.497 | -2.336 | -0.269 | -0.0465 | 0.0096 | 0.0317 |
| H19 | -2.488 | 4.425 | -0.636 | -0.1364 | 0.0575 | 0.0446 |
| H20 | 2.311 | 6.538 | -2.176 | -0.0057 | -0.0208 | -0.0121 |
| H21 | -0.347 | 3.625 | -6.226 | -0.0376 | -0.0435 | -0.0017 |
| H22 | 4.439 | 2.959 | -1.337 | -0.0434 | -0.0371 | -0.0468 |
| H23 | 2.961 | 1.113 | -4.262 | -0.0017 | -0.0153 | -0.0109 |
| H24 | -3.759 | 0.870 | 2.332 | -0.0197 | 0.0239 | -0.0062 |
| H25 | -4.677 | -2.850 | 4.891 | 0.0245 | 0.0042 | -0.0175 |